Electron affinities of radicals, calculated (isolated molecules, 298.15 K, ±2 kJ/mol)

radical                             anion                                electron affinity (kJ/mol)
C[Si](C)(C)C(=O)[CH]C=O             C[Si](C)(C)C(=O)[CH-]C=O             289
C[Si](C)(C)[CH]C(=O)F               C[Si](C)(C)[CH-]C(=O)F               251
Cc1ccc(C(=O)[CH]C2CCC2)cc1          Cc1ccc(C(=O)[CH-]C2CCC2)cc1          192
Cc1ccc(C(=O)[CH]Cl)cc1              Cc1ccc(C(=O)[CH-]Cl)cc1              215
Cc1ccc([CH]C(=O)C2CCC2)cc1          Cc1ccc([CH-]C(=O)C2CCC2)cc1          202
Cc1ccc(CC(=O)[C]2CCC2)cc1           Cc1ccc(CC(=O)[C-]2CCC2)cc1           162
Cc1ccc([CH]C(=O)CC#N)cc1            Cc1ccc([CH-]C(=O)CC#N)cc1            242
Cc1ccc(CC(=O)[CH]C#N)cc1            Cc1ccc(CC(=O)[CH-]C#N)cc1            289
Cc1ccc([CH]C(=O)Cl)cc1              Cc1ccc([CH-]C(=O)Cl)cc1              249
Cc1ccc([CH]C(=O)N(C)C)cc1           Cc1ccc([CH-]C(=O)N(C)C)cc1           172
Cc1ccc([CH]C(=O)c2ccc(F)cc2)cc1     Cc1ccc([CH-]C(=O)c2ccc(F)cc2)cc1     223
N#CC(=O)[CH]C=O                     N#CC(=O)[CH-]C=O                     365
N#CC(=O)[CH]CC(=O)O                 N#CC(=O)[CH-]CC(=O)O                 283
N#CC(=O)C[CH]C(=O)O                 N#CC(=O)C[CH-]C(=O)O                 242
N#CC(=O)CCC([O])=O                  N#CC(=O)CCC(=O)[O-]                  402
N#CC(=O)[CH]c1ccc([N+](=O)[O-])cc1  N#CC(=O)[CH-]c1ccc([N+](=O)[O-])cc1  345